**Calculated reaction thermochemistry (gas phase, 298.15 K, ±3 kJ/mol)**

reaction: heat of reaction (kJ/mol) | ΔG (kJ/mol)
O=CCCC(=O)C1CO1 + methylamine (CN) ⇌ CN=C(CCC=O)C1CO1 + water (O): 5.4 | 7.7
O=CCCC(=O)C1CO1 + hydrogen cyanide (C#N) ⇌ N#CC(O)(CCC=O)C1CO1: -39.9 | 9.0
O=CCCC(=O)C1CO1 + methanol (CO) ⇌ COC(O)(CCC=O)C1CO1: -38.3 | 18.8
O=CCCC(=O)C1CO1 + methane (C) ⇌ formaldehyde (C=O) + CCCC(=O)C1CO1: 54.8 | 46.9
O=CCCC(=O)C1CO1 + methane (C) ⇌ acetaldehyde (CC=O) + CCC(=O)C1CO1: 19.3 | 7.7
O=CCCC(=O)C1CO1 + hydrogen peroxide (OO) ⇌ O=C(O)CCC(=O)C1CO1 + water (O): -370.4 | -364.7
O=CCCC(=O)C1CO1 + hydroxylamine (NO) ⇌ O=CCCC(=NO)C1CO1 + water (O): -31.3 | -27.4
O=CCCC(=O)C1CO1 + hydrogen ([H][H]) ⇌ O=C(CCCO)C1CO1: -63.2 | -25.7
COCBC[N+](=O)[O-] + chlorine (ClCl) ⇌ COCBC(Cl)[N+](=O)[O-] + hydrogen chloride (Cl): -89.2 | -86.4
COCBC[N+](=O)[O-] + chlorine (ClCl) ⇌ O=[N+]([O-])CBCOCCl + hydrogen chloride (Cl): -129.4 | -125.6
COCBC[N+](=O)[O-] + 3 hydrogen ([H][H]) ⇌ COCBCN + 2 water (O): -417.2 | -403.3
NS(=O)(=O)c1cnsn1 + chlorine (ClCl) ⇌ NS(=O)(=O)c1nsnc1Cl + hydrogen chloride (Cl): -106.0 | -103.0
NS(=O)(=O)c1cnsn1 + nitric acid (O[N+](=O)[O-]) ⇌ NS(=O)(=O)c1nsnc1[N+](=O)[O-] + water (O): -79.1 | -71.2
NC(O)CCC(=O)O + chlorine (ClCl) ⇌ NC(O)C(Cl)CC(=O)O + hydrogen chloride (Cl): -123.6 | -121.1
NC(O)CCC(=O)O + methane (C) ⇌ CCCC(=O)O + NCO: 36.7 | 24.7
NC(O)CCC(=O)O + methylamine (CN) ⇌ CNC(=O)CCC(N)O + water (O): -23.4 | -23.7
NC(O)CCC(=O)O + methane (C) ⇌ CCCC(N)O + formic acid (O=CO): 49.6 | 38.2
NC(O)CCC(=O)O ⇌ CCC(N)O + carbon dioxide (O=C=O): -19.9 | -67.0
NC(O)CCC(=O)O + methanol (CO) ⇌ COC(=O)CCC(N)O + water (O): -17.8 | -12.7
NC(O)CCC(=O)O ⇌ NC=CCC(=O)O + water (O): 49.2 | 1.3
NC(O)CCC(=O)O + chlorine (ClCl) ⇌ NC(O)CC(Cl)C(=O)O + hydrogen chloride (Cl): -102.9 | -101.2
C=CCC=CC(C)(C)C + hydrogen chloride (Cl) ⇌ C=CCCC(Cl)C(C)(C)C: -63.9 | -16.6
C=CCC=CC(C)(C)C + hydrogen chloride (Cl) ⇌ CC(Cl)CC=CC(C)(C)C: -76.4 | -30.4
C=CCC=CC(C)(C)C + hydrogen bromide (Br) ⇌ CC(C)(C)C=CCCCBr: -72.4 | -26.4
C=CCC=CC(C)(C)C + chlorine (ClCl) ⇌ C=CCC=CC(C)(C)CCl + hydrogen chloride (Cl): -119.9 | -117.3
C=CCC=CC(C)(C)C + 1,3-butadiene (C=CC=C) ⇌ C=CCC1CC=CCC1C(C)(C)C: -142.1 | -74.1
C=CCC=CC(C)(C)C + hydrogen ([H][H]) ⇌ CCCC=CC(C)(C)C: -126.6 | -90.9
C=CCC=CC(C)(C)C + 1,3-butadiene (C=CC=C) ⇌ CC(C)(C)C=CCC1CC=CCC1: -168.2 | -104.6
C=CCC=CC(C)(C)C + methane (C) ⇌ C=CCC=C + neopentane (CC(C)(C)C): 16.8 | 15.9
CC(CCN)C(=O)O + methane (C) ⇌ CC(C)C(=O)O + ethylamine (CCN): 16.2 | 1.5
CC(CCN)C(=O)O + methane (C) ⇌ CC(C)CCN + formic acid (O=CO): 45.8 | 32.3
CC(CCN)C(=O)O + methylamine (CN) ⇌ CNC(=O)C(C)CCN + water (O): -33.2 | -32.6
CC(CCN)C(=O)O + chlorine (ClCl) ⇌ CC(CC(N)Cl)C(=O)O + hydrogen chloride (Cl): -146.2 | -148.4
CC(CCN)C(=O)O + chlorine (ClCl) ⇌ CC(C(=O)O)C(Cl)CN + hydrogen chloride (Cl): -125.4 | -127.9
CC(CCN)C(=O)O ⇌ CCCCN + carbon dioxide (O=C=O): -17.9 | -69.3
CC(CCN)C(=O)O + methanol (CO) ⇌ COC(=O)C(C)CCN + water (O): -20.0 | -18.0
N#CC1CN(S)CCO1 + water (O) ⇌ NC(=O)C1CN(S)CCO1: -97.6 | -50.3
N#CC1CN(S)CCO1 + chlorine (ClCl) ⇌ N#CC1OCCN(S)C1Cl + hydrogen chloride (Cl): -103.7 | -100.7
N#CC1CN(S)CCO1 + chlorine (ClCl) ⇌ N#CC1CN(S)CC(Cl)O1 + hydrogen chloride (Cl): -120.0 | -118.2
N#CC1CN(S)CCO1 + methane (C) ⇌ hydrogen cyanide (C#N) + CC1CN(S)CCO1: 10.9 | 9.6
Sc1ccc(C2CC2)s1 + chlorine (ClCl) ⇌ Sc1ccc(C2CC2Cl)s1 + hydrogen chloride (Cl): -116.9 | -114.8
Sc1ccc(C2CC2)s1 + chlorine (ClCl) ⇌ Sc1ccc(C2(Cl)CC2)s1 + hydrogen chloride (Cl): -117.8 | -114.9
Sc1ccc(C2CC2)s1 + nitric acid (O[N+](=O)[O-]) ⇌ O=[N+]([O-])c1cc(S)sc1C1CC1 + water (O): -120.1 | -113.9
Sc1ccc(C2CC2)s1 + chlorine (ClCl) ⇌ Sc1cc(Cl)c(C2CC2)s1 + hydrogen chloride (Cl): -119.0 | -116.8
Sc1ccc(C2CC2)s1 + hydrogen ([H][H]) ⇌ CCCc1ccc(S)s1: -152.5 | -119.8
Sc1ccc(C2CC2)s1 + hydrogen ([H][H]) ⇌ CC(C)c1ccc(S)s1: -157.2 | -123.8
Sc1ccc(C2CC2)s1 + chlorine (ClCl) ⇌ Sc1sc(C2CC2)cc1Cl + hydrogen chloride (Cl): -114.6 | -114.6
Sc1ccc(C2CC2)s1 + nitric acid (O[N+](=O)[O-]) ⇌ O=[N+]([O-])c1cc(C2CC2)sc1S + water (O): -122.0 | -113.8